**Elephant cut from silicon, H92Si116, heated, 1.5 ps at each temperature, computed**

temperature (K),bonds left from before heating,pieces,outcome
300,100%,1,holds its shape
700,100%,1,holds its shape
1100,100%,1,holds its shape
1600,100%,1,holds its shape
2200,100%,1,holds its shape